**Calculated reaction enthalpies from bond strengths (gas phase, 298.15 K, bond dissociation enthalpies in kJ/mol, ±2 kJ/mol)**

CSCCCCCCl + bromine (BrBr) → ClCCBr + CSCCCBr: ΔH -30.2 kJ/mol
  broken: C-C in CSCCCCCCl 370.9, Br-Br in bromine (BrBr) 192.5
  formed: C-Br in ClCCBr 293.3, C-Br in CSCCCBr 300.3

CC(=O)OCCC(=O)O + water (O) → CC(=O)OC(O)CC(=O)O + hydrogen ([H][H]): ΔH 43.6 kJ/mol
  broken: C-H in CC(=O)OCCC(=O)O 413.2, O-H in water (O) 496.4
  formed: C-O in CC(=O)OC(O)CC(=O)O 430.6, H-H in hydrogen ([H][H]) 435.4

CCN1CCOC(S)C1 + water (O) → OCN1CCOC(S)C1 + methane (C): ΔH 23.5 kJ/mol
  broken: C-C in CCN1CCOC(S)C1 345.2, O-H in water (O) 496.4
  formed: C-O in OCN1CCOC(S)C1 380.1, C-H in methane (C) 438.0